Computed positions (Å) and forces (eV/Å, ±0.009), a distorted molecule. Atoms in the order of the SMILES, hydrogens last

## C=C[C@H](C[C@H](C=C)C(C)C)[N+](=O)[O-]

Energy above the relaxed shape: 0.244 eV

30
positions, forces
C 1.323 -2.852 -2.750 0.011 -0.017 0.020
C 0.886 -2.707 -1.501 -0.052 -0.055 -0.114
C -0.014 -1.588 -1.088 0.305 -0.284 0.837
C 0.617 -0.762 0.066 -1.139 3.461 -4.662
C -0.329 0.424 0.454 0.317 -0.623 0.439
C -0.533 1.412 -0.657 0.251 -0.241 -0.024
C -1.698 1.633 -1.262 -0.070 -0.014 -0.014
C 0.191 1.074 1.753 -0.090 0.112 0.005
C 1.556 1.737 1.596 0.009 0.004 0.018
C -0.824 2.069 2.301 0.011 -0.007 0.038
N -1.293 -2.185 -0.548 -0.036 -0.050 -0.113
O -1.206 -2.867 0.462 -0.012 0.001 0.023
O -2.329 -1.942 -1.145 0.008 0.002 0.016
H 1.021 -2.171 -3.534 -0.003 -0.002 0.000
H 1.995 -3.655 -3.017 0.004 0.014 -0.003
H 1.184 -3.394 -0.719 -0.002 0.007 -0.009
H -0.332 -0.998 -1.943 0.108 0.176 0.155
H 0.861 -1.343 0.847 0.821 -2.056 2.733
H 1.520 -0.306 -0.414 -0.437 -0.516 0.621
H -1.305 -0.008 0.697 -0.030 0.042 0.012
H 0.345 1.959 -0.988 0.004 0.010 -0.010
H -1.789 2.349 -2.067 0.007 0.006 0.033
H -2.592 1.095 -0.971 0.023 0.000 -0.009
H 0.294 0.261 2.477 -0.005 0.002 0.011
H 2.317 1.042 1.243 0.001 -0.001 -0.006
H 1.890 2.131 2.555 -0.002 0.003 -0.007
H 1.510 2.574 0.898 -0.002 0.004 0.004
H -0.964 2.900 1.610 0.005 0.005 0.001
H -0.487 2.474 3.255 -0.007 0.014 0.009
H -1.794 1.596 2.456 0.004 0.004 -0.007